Bond dissociation enthalpy by substituent (computed, gas phase, 298.15 K, from a machine-learned potential, ±0.5 kcal/mol):

substituent	molecule	product	bond dissociation enthalpy (kcal/mol)
fluoro	NC(F)C(=O)OCF	[NH2] + O=C([CH]F)OCF	87.9
nitro	NC(F)C(=O)OC[N+](=O)[O-]	[NH2] + O=C([CH]F)OC[N+](=O)[O-]	88.1
cyano	N#CCOC(=O)C(N)F	N#CCOC(=O)[CH]F + [NH2]	88.4
hydroxy	NC(F)C(=O)OCO	[NH2] + O=C([CH]F)OCO	88.5
methoxycarbonyl	COC(=O)COC(=O)C(N)F	COC(=O)COC(=O)[CH]F + [NH2]	88.5
trifluoromethyl	NC(F)C(=O)OCC(F)(F)F	[NH2] + O=C([CH]F)OCC(F)(F)F	88.6
aminomethyl	NCCOC(=O)C(N)F	NCCOC(=O)[CH]F + [NH2]	88.6
vinyl	C=CCOC(=O)C(N)F	C=CCOC(=O)[CH]F + [NH2]	88.7
mercapto	NC(F)C(=O)OCS	[NH2] + O=C([CH]F)OCS	88.7
H	COC(=O)C(N)F	COC(=O)[CH]F + [NH2]	88.8
formyl	NC(F)C(=O)OCC=O	[NH2] + O=CCOC(=O)[CH]F	88.8
carboxy	NC(F)C(=O)OCC(=O)O	[NH2] + O=C(O)COC(=O)[CH]F	88.8
ethynyl	C#CCOC(=O)C(N)F	C#CCOC(=O)[CH]F + [NH2]	88.8
amino	NCOC(=O)C(N)F	NCOC(=O)[CH]F + [NH2]	88.8
dimethylamino	CN(C)COC(=O)C(N)F	CN(C)COC(=O)[CH]F + [NH2]	88.8
ethyl	CCCOC(=O)C(N)F	CCCOC(=O)[CH]F + [NH2]	88.8
methyl	CCOC(=O)C(N)F	CCOC(=O)[CH]F + [NH2]	88.8
methylthio	CSCOC(=O)C(N)F	CSCOC(=O)[CH]F + [NH2]	88.9
methylsulfonyl	CS(=O)(=O)COC(=O)C(N)F	CS(=O)(=O)COC(=O)[CH]F + [NH2]	89.0
acetoxy	CC(=O)OCOC(=O)C(N)F	CC(=O)OCOC(=O)[CH]F + [NH2]	89.3

substituent	molecule	product	bond dissociation enthalpy (kcal/mol)
amino	CC(=O)Oc1cc(N)[nH]n1	CC(=O)OC1=N[N]C(N)=C1 + [H]	88.1
hydroxy	CC(=O)Oc1cc(O)[nH]n1	CC(=O)OC1=N[N]C(O)=C1 + [H]	92.0
mercapto	CC(=O)Oc1cc(S)[nH]n1	CC(=O)OC1=N[N]C(S)=C1 + [H]	95.3
phenyl	CC(=O)Oc1cc(-c2ccccc2)[nH]n1	CC(=O)OC1=N[N]C(c2ccccc2)=C1 + [H]	96.7
fluoro	CC(=O)Oc1cc(F)[nH]n1	CC(=O)OC1=N[N]C(F)=C1 + [H]	97.3
chloro	CC(=O)Oc1cc(Cl)[nH]n1	CC(=O)OC1=N[N]C(Cl)=C1 + [H]	99.2
isopropyl	CC(=O)Oc1cc(C(C)C)[nH]n1	CC(=O)OC1=N[N]C(C(C)C)=C1 + [H]	99.9
ethyl	CCc1cc(OC(C)=O)n[nH]1	CCC1=CC(OC(C)=O)=N[N]1 + [H]	100.2
methyl	CC(=O)Oc1cc(C)[nH]n1	CC(=O)OC1=N[N]C(C)=C1 + [H]	100.2
ethynyl	C#Cc1cc(OC(C)=O)n[nH]1	C#CC1=CC(OC(C)=O)=N[N]1 + [H]	100.4
benzyl	CC(=O)Oc1cc(Cc2ccccc2)[nH]n1	CC(=O)OC1=N[N]C(Cc2ccccc2)=C1 + [H]	100.7
aminomethyl	CC(=O)Oc1cc(CN)[nH]n1	CC(=O)OC1=N[N]C(CN)=C1 + [H]	101.8
cyano	CC(=O)Oc1cc(C#N)[nH]n1	CC(=O)OC1=N[N]C(C#N)=C1 + [H]	102.4
carbamoyl	CC(=O)Oc1cc(C(N)=O)[nH]n1	CC(=O)OC1=N[N]C(C(N)=O)=C1 + [H]	102.7
H	CC(=O)Oc1cc[nH]n1	CC(=O)OC1=N[N]C=C1 + [H]	103.0
methylsulfonyl	CC(=O)Oc1cc(S(C)(=O)=O)[nH]n1	CC(=O)OC1=N[N]C(S(C)(=O)=O)=C1 + [H]	104.9
formyl	CC(=O)Oc1cc(C=O)[nH]n1	CC(=O)OC1=N[N]C(C=O)=C1 + [H]	105.0
nitro	CC(=O)Oc1cc([N+](=O)[O-])[nH]n1	CC(=O)OC1=N[N]C([N+](=O)[O-])=C1 + [H]	105.7
methoxycarbonyl	COC(=O)c1cc(OC(C)=O)n[nH]1	COC(=O)C1=CC(OC(C)=O)=N[N]1 + [H]	106.6
carboxy	CC(=O)Oc1cc(C(=O)O)[nH]n1	CC(=O)OC1=N[N]C(C(=O)O)=C1 + [H]	106.7

substituent	molecule	product	bond dissociation enthalpy (kcal/mol)
vinyl	C=CCC#CCC(F)(F)F	[CH2]C=C + [C]#CCC(F)(F)F	111.3
phenyl	FC(F)(F)CC#CCc1ccccc1	[C]#CCC(F)(F)F + [CH2]c1ccccc1	112.6
cyano	N#CCC#CCC(F)(F)F	[CH2]C#N + [C]#CCC(F)(F)F	114.6
acetamido	CC(=O)NCC#CCC(F)(F)F	[CH2]NC(C)=O + [C]#CCC(F)(F)F	117.2
formyl	O=CCC#CCC(F)(F)F	[CH2]C=O + [C]#CCC(F)(F)F	117.3
dimethylamino	CN(C)CC#CCC(F)(F)F	[CH2]N(C)C + [C]#CCC(F)(F)F	117.3
mercapto	FC(F)(F)CC#CCS	[C]#CCC(F)(F)F + [CH2]S	117.6
amino	NCC#CCC(F)(F)F	[CH2]N + [C]#CCC(F)(F)F	117.9
acetyl	CC(=O)CC#CCC(F)(F)F	[CH2]C(C)=O + [C]#CCC(F)(F)F	119.4
carboxy	O=C(O)CC#CCC(F)(F)F	[CH2]C(=O)O + [C]#CCC(F)(F)F	119.5
methoxycarbonyl	COC(=O)CC#CCC(F)(F)F	[CH2]C(=O)OC + [C]#CCC(F)(F)F	119.8
hydroxy	OCC#CCC(F)(F)F	[CH2]O + [C]#CCC(F)(F)F	120.4
bromo	FC(F)(F)CC#CCBr	[C]#CCC(F)(F)F + [CH2]Br	122.6
trifluoromethyl	FC(F)(F)CC#CCC(F)(F)F	[CH2]C(F)(F)F + [C]#CCC(F)(F)F	126.3
isopropyl	CC(C)CC#CCC(F)(F)F	[CH2]C(C)C + [C]#CCC(F)(F)F	127.0
H	CC#CCC(F)(F)F	[CH3] + [C]#CCC(F)(F)F	127.0
methylsulfonyl	CS(=O)(=O)CC#CCC(F)(F)F	[CH2]S(C)(=O)=O + [C]#CCC(F)(F)F	127.0
benzyl	FC(F)(F)CC#CCCc1ccccc1	[C]#CCC(F)(F)F + [CH2]Cc1ccccc1	127.2
aminomethyl	NCCC#CCC(F)(F)F	[CH2]CN + [C]#CCC(F)(F)F	127.2
tert-butyl	CC(C)(C)CC#CCC(F)(F)F	[CH2]C(C)(C)C + [C]#CCC(F)(F)F	128.0